Conformers of CC(=O)N1CCN(CN)CC1 (computed, isolated molecules, atoms numbered as in the SMILES, hydrogens last, ±0.004 eV):

conformer: shape | ΔE (eV)
1: C1-C2-N4-C5 -11°; C6-N7-C8-N9 -170°; N7-C8-N9-H21 49° | 0.000
2: C1-C2-N4-C5 177°; C6-N7-C8-N9 -171°; N7-C8-N9-H21 -170° | 0.004
3: C1-C2-N4-C5 2°; C6-N7-C8-N9 -63°; N7-C8-N9-H21 62° | 0.011
4: C1-C2-N4-C5 -176°; C6-N7-C8-N9 -62°; N7-C8-N9-H21 -97° | 0.053
5: C1-C2-N4-C5 -8°; C6-N7-C8-N9 67°; N7-C8-N9-H21 67° | 0.139